# Bond lengths and angles of CC(C)(C)[C@H](O)/C=C/c1ccc(Cl)cc1 (computed, gas phase, atoms numbered as in the SMILES, hydrogens last)

bond: length (Å)
- C1-C2: 1.528
- C2-C3: 1.526
- C2-C4: 1.527
- C2-C5: 1.538
- C5-O6: 1.429
- C5-C7: 1.496
- C7=C8: 1.338
- C8-C9: 1.467
- C9:C10: 1.400
- C10:C11: 1.386
- C11:C12: 1.391
- C12-Cl13: 1.730
- C12:C14: 1.386
- C14:C15: 1.389
- C15:C9: 1.397

angle: value (degrees)
- C1-C2-C3: 109.2
- C1-C2-C4: 109.4
- C1-C2-C5: 108.4
- C3-C2-C4: 109.8
- C3-C2-C5: 108.8
- C4-C2-C5: 111.1
- C2-C5-O6: 107.4
- C2-C5-C7: 114.3
- O6-C5-C7: 109.7
- C5-C7-C8: 123.1
- C7-C8-C9: 126.7
- C8-C9-C10: 122.9
- C8-C9-C15: 119.0
- C10-C9-C15: 118.1